**Calculated geometry and vibrations (isolated molecules, Å, at the energy minimum)**

C(=N/c1cnc2cncnc2c1)/[C@H]1NCC[C@@H]2c3n[nH]nc3[C@H]12, C15H14N8

Harmonic vibrations (cm^-1): 16, 35, 47, 60, 83, 102, 135, 141, 190, 211, 249, 271, 299, 374, 376, 404, 407, 429, 452, 470, 486, 494, 530, 537, 550, 585, 607, 626, 649, 681, 701, 705, 730, 752, 757, 800, 812, 821, 855, 897, 917, 930, 933, 943, 948, 961, 986, 997, 998, 1011, 1074, 1078, 1092, 1103, 1112, 1128, 1132, 1138, 1156, 1164, 1181, 1191, 1215, 1238, 1244, 1259, 1282, 1304, 1329, 1332, 1352, 1367, 1379, 1385, 1394, 1404, 1416, 1422, 1440, 1474, 1482, 1482, 1491, 1500, 1503, 1506, 1539, 1601, 1625, 1645, 1719, 3028, 3041, 3054, 3069, 3077, 3083, 3099, 3101, 3165, 3174, 3189, 3200, 3479, 3676
Zero-point energy: 181.9 kcal/mol
Entropy at 298.15 K (vibrations below 60 cm^-1 counted as 60): 556.7 J/(mol K)
Rotational constants (GHz): 0.476, 0.211, 0.175

37
C(=N/c1cnc2cncnc2c1)/[C@H]1NCC[C@@H]2c3n[nH]nc3[C@H]12
C 0.908 -1.501 -2.048
N -0.210 -2.096 -1.947
C -1.085 -1.812 -0.884
C -2.336 -1.207 -1.205
N -3.276 -0.949 -0.333
C -3.022 -1.296 0.958
C -3.974 -1.019 1.959
N -3.770 -1.311 3.225
C -2.585 -1.910 3.513
N -1.620 -2.229 2.684
C -1.831 -1.916 1.377
C -0.839 -2.189 0.411
C 1.472 -0.412 -1.163
N 2.896 -0.305 -1.441
C 3.516 0.743 -0.639
C 3.055 2.134 -1.054
C 1.539 2.257 -1.090
C 0.735 2.413 0.193
N 0.367 3.030 1.313
N -0.670 2.255 1.675
N -0.996 1.211 0.895
C -0.075 1.337 -0.057
C 0.672 0.910 -1.313
H 1.540 -1.797 -2.884
H -2.529 -0.945 -2.239
H -4.905 -0.540 1.683
H -2.428 -2.147 4.557
H 0.076 -2.682 0.707
H 1.389 -0.727 -0.121
H 3.046 -0.111 -2.426
H 4.598 0.664 -0.734
H 3.266 0.546 0.406
H 3.467 2.896 -0.390
H 3.449 2.335 -2.053
H 1.240 3.009 -1.820
H -1.177 2.437 2.523
H 0.097 0.926 -2.239

C(=N\c1cnc2cncnc2c1)/[C@H]1NCC[C@H]2c3n[nH]nc3[C@@H]12, C15H14N8

Harmonic vibrations (cm^-1): 21, 24, 42, 70, 82, 98, 107, 167, 170, 183, 191, 257, 290, 311, 341, 393, 414, 433, 477, 479, 489, 493, 531, 553, 559, 583, 627, 632, 651, 682, 700, 718, 724, 769, 772, 801, 813, 837, 870, 891, 915, 920, 934, 941, 951, 972, 982, 998, 1013, 1015, 1049, 1059, 1080, 1104, 1117, 1126, 1127, 1130, 1160, 1178, 1187, 1193, 1218, 1238, 1243, 1278, 1297, 1304, 1319, 1328, 1336, 1357, 1373, 1384, 1390, 1404, 1406, 1423, 1435, 1472, 1483, 1490, 1491, 1498, 1514, 1518, 1539, 1601, 1625, 1646, 1710, 3008, 3034, 3042, 3049, 3079, 3087, 3095, 3110, 3171, 3176, 3193, 3201, 3520, 3680
Zero-point energy: 181.8 kcal/mol
Entropy at 298.15 K (vibrations below 60 cm^-1 counted as 60): 564.7 J/(mol K)
Rotational constants (GHz): 0.731, 0.115, 0.104

37
C(=N\c1cnc2cncnc2c1)/[C@H]1NCC[C@H]2c3n[nH]nc3[C@@H]12
C 0.247 0.836 -0.133
N 0.723 -0.338 -0.033
C 1.278 -0.933 -1.176
C 0.859 -2.265 -1.471
N 1.294 -2.961 -2.489
C 2.227 -2.366 -3.285
C 2.751 -3.063 -4.393
N 3.658 -2.541 -5.188
C 4.066 -1.282 -4.880
N 3.666 -0.526 -3.886
C 2.725 -1.069 -3.066
C 2.223 -0.335 -1.969
C -0.361 1.528 1.050
N -1.661 2.044 0.640
C -2.366 2.830 1.670
C -1.791 2.688 3.082
C -1.363 1.269 3.406
C -2.316 0.113 3.119
N -3.432 -0.596 3.270
N -3.201 -1.586 2.390
N -2.050 -1.574 1.694
C -1.493 -0.469 2.187
C -0.436 0.619 2.272
H 0.210 1.379 -1.082
H 0.126 -2.723 -0.817
H 2.398 -4.066 -4.601
H 4.813 -0.862 -5.541
H 2.605 0.657 -1.768
H 0.276 2.388 1.290
H -2.238 1.252 0.385
H -2.355 3.884 1.389
H -3.408 2.511 1.671
H -2.528 3.040 3.805
H -0.916 3.332 3.194
H -0.910 1.213 4.395
H -3.869 -2.325 2.263
H 0.549 0.298 2.605

CC(=O)N[C@H](CO)CC1CC1, C8H15NO2

Harmonic vibrations (cm^-1): 34, 58, 67, 76, 118, 146, 175, 220, 262, 313, 337, 382, 453, 477, 497, 592, 641, 694, 705, 785, 811, 822, 845, 896, 932, 960, 980, 998, 1044, 1049, 1061, 1068, 1078, 1134, 1142, 1161, 1176, 1206, 1227, 1264, 1269, 1296, 1311, 1360, 1395, 1405, 1410, 1432, 1471, 1477, 1482, 1485, 1496, 1505, 1518, 1569, 1726, 3004, 3040, 3044, 3057, 3083, 3095, 3135, 3137, 3138, 3148, 3153, 3224, 3240, 3650, 3655
Zero-point energy: 143.4 kcal/mol
Entropy at 298.15 K (vibrations below 60 cm^-1 counted as 60): 460.7 J/(mol K)
Rotational constants (GHz): 1.279, 0.895, 0.633

26
CC(=O)N[C@H](CO)CC1CC1
C -0.271 -2.343 -1.944
C -0.485 -0.897 -1.573
O -0.151 0.002 -2.339
N -1.057 -0.675 -0.371
C -1.171 0.634 0.280
C -1.927 1.668 -0.564
O -1.129 2.387 -1.466
C 0.184 1.160 0.749
C 0.856 0.259 1.748
C 2.339 0.367 1.954
C 1.763 -0.844 1.272
H -0.659 -2.505 -2.945
H 0.801 -2.534 -1.967
H -0.742 -3.038 -1.252
H -1.181 -1.481 0.215
H -1.793 0.443 1.158
H -2.758 1.163 -1.069
H -2.350 2.403 0.121
H -0.686 1.721 -2.014
H 0.027 2.152 1.179
H 0.830 1.300 -0.119
H 0.277 0.041 2.638
H 2.726 0.249 2.953
H 2.869 1.079 1.338
H 1.918 -0.930 0.206
H 1.769 -1.779 1.812

N#CC[C@H](O)[C@H](O)CF, C5H8FNO2

Harmonic vibrations (cm^-1): 62, 80, 105, 127, 187, 269, 309, 355, 372, 379, 411, 420, 471, 558, 625, 876, 910, 948, 1012, 1066, 1075, 1120, 1127, 1176, 1214, 1245, 1273, 1296, 1312, 1357, 1391, 1397, 1431, 1469, 1490, 1511, 2295, 3012, 3028, 3074, 3074, 3137, 3155, 3812, 3827
Zero-point energy: 84.1 kcal/mol
Entropy at 298.15 K (vibrations below 60 cm^-1 counted as 60): 408.4 J/(mol K)
Rotational constants (GHz): 4.222, 0.776, 0.682

17
N#CC[C@H](O)[C@H](O)CF
N -3.708 0.162 1.121
C -2.661 -0.312 0.996
C -1.314 -0.825 0.760
C -0.468 0.254 0.080
O -1.033 0.662 -1.149
C 0.914 -0.282 -0.238
O 1.481 -0.696 0.990
C 1.770 0.775 -0.892
F 3.049 0.244 -1.044
H -0.857 -1.120 1.702
H -1.379 -1.699 0.112
H -0.363 1.102 0.764
H -1.901 1.038 -0.980
H 0.815 -1.131 -0.924
H 2.411 -0.875 0.829
H 1.854 1.655 -0.254
H 1.390 1.046 -1.873

C[S@](=O)c1ccc(C2CC2)[nH]1, C8H11NOS

Harmonic vibrations (cm^-1): 30, 42, 102, 116, 142, 207, 235, 288, 339, 376, 397, 435, 536, 589, 623, 642, 692, 700, 788, 800, 836, 857, 899, 934, 948, 966, 978, 994, 1052, 1057, 1080, 1084, 1097, 1132, 1163, 1205, 1223, 1251, 1273, 1329, 1387, 1425, 1451, 1452, 1466, 1472, 1504, 1519, 1613, 3043, 3149, 3152, 3154, 3157, 3158, 3238, 3246, 3251, 3260, 3617
Zero-point energy: 111.7 kcal/mol
Entropy at 298.15 K (vibrations below 60 cm^-1 counted as 60): 437.0 J/(mol K)
Rotational constants (GHz): 2.385, 0.515, 0.462

22
C[S@](=O)c1ccc(C2CC2)[nH]1
C -1.866 3.294 -0.358
S -2.506 1.668 -0.785
O -3.152 1.154 0.453
C -0.962 0.823 -0.860
C -0.015 0.647 -1.841
C 1.006 -0.161 -1.271
C 0.638 -0.462 0.025
C 1.297 -1.279 1.058
C 0.820 -2.690 1.307
C 2.140 -2.447 0.636
N -0.560 0.157 0.261
H -2.725 3.943 -0.205
H -1.251 3.658 -1.179
H -1.284 3.202 0.556
H -0.050 1.048 -2.839
H 1.909 -0.492 -1.753
H 1.640 -0.740 1.932
H 0.007 -3.046 0.693
H 0.823 -3.048 2.325
H 2.203 -2.652 -0.421
H 3.040 -2.642 1.197
H -1.155 0.061 1.070

CCO[C@H]1COC[C@H](C(C)C)C[C@H]1C, C12H24O2

Harmonic vibrations (cm^-1): 37, 64, 70, 79, 131, 140, 174, 183, 224, 239, 242, 250, 256, 277, 278, 306, 365, 369, 378, 419, 444, 477, 523, 555, 590, 740, 804, 821, 832, 876, 880, 911, 930, 941, 966, 970, 981, 996, 1025, 1045, 1070, 1079, 1102, 1122, 1136, 1156, 1163, 1189, 1201, 1208, 1218, 1221, 1252, 1288, 1310, 1310, 1319, 1331, 1337, 1353, 1369, 1373, 1390, 1395, 1405, 1407, 1408, 1410, 1422, 1426, 1430, 1444, 1488, 1492, 1493, 1495, 1501, 1504, 1509, 1511, 1513, 1515, 1516, 1531, 2929, 2977, 2982, 2993, 3011, 3022, 3026, 3029, 3031, 3032, 3038, 3046, 3047, 3072, 3092, 3094, 3100, 3105, 3106, 3108, 3110, 3113, 3127, 3131
Zero-point energy: 219.3 kcal/mol
Entropy at 298.15 K (vibrations below 60 cm^-1 counted as 60): 523.0 J/(mol K)
Rotational constants (GHz): 0.904, 0.443, 0.401

38
CCO[C@H]1COC[C@H](C(C)C)C[C@H]1C
C 3.320 1.940 -1.276
C 1.846 2.115 -1.547
O 1.135 1.584 -0.446
C -0.255 1.837 -0.473
C -0.966 1.255 -1.694
O -0.743 -0.108 -1.947
C -1.211 -0.985 -0.933
C -0.222 -1.119 0.223
C -0.286 -2.508 0.885
C 0.368 -3.580 0.020
C -1.708 -2.921 1.258
C -0.339 -0.023 1.290
C -0.832 1.362 0.858
C -0.528 2.370 1.962
H 3.601 2.447 -0.354
H 3.562 0.883 -1.176
H 3.906 2.353 -2.096
H 1.566 1.593 -2.466
H 1.596 3.176 -1.669
H -0.420 2.926 -0.543
H -0.640 1.773 -2.595
H -2.039 1.455 -1.570
H -2.202 -0.663 -0.589
H -1.332 -1.946 -1.431
H 0.761 -1.021 -0.243
H 0.294 -2.433 1.811
H 0.348 -4.548 0.522
H -0.151 -3.695 -0.933
H 1.407 -3.329 -0.194
H -2.215 -2.160 1.852
H -1.696 -3.843 1.841
H -2.308 -3.107 0.367
H 0.644 0.093 1.751
H -1.009 -0.361 2.086
H -1.917 1.322 0.726
H -0.979 3.339 1.748
H -0.909 2.023 2.922
H 0.550 2.506 2.054